# Bonds broken and formed, calculated (gas phase, 298.15 K, bond dissociation enthalpies in kJ/mol, from a machine-learned potential, ±2 kJ/mol)

NCCC=CC(=O)OO + hydrogen chloride (Cl) -> NCCCl + C=CC(=O)OO
Broken: C-C in NCCC=CC(=O)OO 439.6, Cl-H in hydrogen chloride (Cl) 431.1
Formed: C-Cl in NCCCl 359.6, C-H in C=CC(=O)OO 473.4
ΔH = 870.7 - 833.0 = 37.7 kJ/mol